**Enthalpies of isomers (computed, gas phase, 298.15 K)**

C6H10ClF3N2O (±0.2 kcal/mol)

isomer: ΔH relative to the lowest isomer listed (kcal/mol)
- ON[C@@]1(C(F)(F)F)CC[C@H](Cl)CN1: 0.0
- ON[C@@]1(C(F)(F)F)CC[C@@H](Cl)CN1: 2.5

C6H8N2 (±0.18 kcal/mol)

- N#C/C=C\C=C\CN: 0.0
- N#C/C=C/C=C/CN: 0.4
- N#C/C=C/C=C\CN: 2.3
- N#C/C=C\C=C/CN: 2.3

C10H10 (±0.5 kcal/mol)

- CC#Cc1cccc(C)c1: 0.0
- C#Cc1ccccc1CC: 3.8
- C#C/C=C(\C#CC)C1CC1: 74.5
- C#C/C=C\[C@@H]1C[C@@H]1C#CC: 75.4

C6H12ClN3 (±0.2 kcal/mol)

- Cl[C@@H]1CN[C@H]2NCNC[C@H]21: 0.0
- Cl[C@@H]1CN[C@@H]2NCNC[C@@H]21: 0.7
- Cl[C@@H]1CN[C@H]2NCNC[C@@H]21: 1.8
- Cl[C@@H]1CN[C@@H]2NCNC[C@H]21: 1.9

C14H20N6OS3 (±0.3 kcal/mol)

- CSc1n[nH]cc1S[C@@H]1CCC[C@@H]2Nc3n[nH]nc3O[C@@H](SC)[C@H]21: 0.0
- CSc1n[nH]cc1S[C@@H]1CCC[C@@H]2Nc3n[nH]nc3O[C@H](SC)[C@H]21: 2.2
- CSc1n[nH]cc1S[C@@H]1CCC[C@@H]2Nc3n[nH]nc3O[C@@H](SC)[C@@H]21: 2.6
- CSc1n[nH]cc1S[C@@H]1CCC[C@@H]2Nc3n[nH]nc3O[C@H](SC)[C@@H]21: 7.3

C12H14N6O2S (±0.9 kcal/mol)

- O=C(Nc1c(NO)cnc2ccnnc12)N[C@@H]1CCSC1: 0.0
- N#C[C@@H]1[C@@H]2CCN[C@H]2[C@H](/C=N/c2cnon2)S[C@@H]1/C=N\O: 76.1

C7H12N4 (±0.5 kcal/mol)

- CN(C)CNc1ccncn1: 0.0
- CN(C)c1cnnc(CN)c1: 24.4
- CC(C)c1cnncc1NN: 34.3

C12H20O2 (±0.2 kcal/mol)

- C1COC[C@@]23OCCC[C@@H]2CC[C@H]3C1: 0.0
- C1COC[C@]23OCCC[C@H]2CC[C@H]3C1: 0.9
- C1COC[C@@]23OCCC[C@H]2CC[C@H]3C1: 3.7
- C1COC[C@@]23OCCC[C@H]2CC[C@@H]3C1: 11.7